Distorted molecules, calculated positions (Å) and forces (eV/Å, ±0.009). Atoms in the order of the SMILES, hydrogens last

COC[C@@H]1C=C[C@@H](Br)C=C1

Energy above the relaxed shape: 0.263 eV

21
positions, forces
C 0.564 3.204 -1.151 -0.052 2.468 1.011
O 0.586 1.850 -1.283 -0.275 -1.404 -0.245
C 0.675 1.214 -0.036 1.664 -1.135 -0.306
C 0.562 -0.340 -0.264 0.372 2.107 -0.559
C -0.750 -0.670 -0.847 -1.088 -0.399 0.233
C -1.584 -1.547 -0.281 0.458 -0.305 0.827
C -1.213 -2.317 0.957 0.591 0.200 0.105
Br -1.135 -4.242 0.506 -0.033 -0.225 -0.108
C 0.127 -1.956 1.563 -0.921 -0.246 -0.224
C 0.885 -1.019 0.994 0.391 -1.050 0.563
H 0.486 3.696 -2.134 -0.094 -0.405 0.375
H -0.285 3.561 -0.479 0.785 -0.386 -0.840
H 1.505 3.570 -0.670 -0.492 -0.130 -0.274
H -0.084 1.552 0.637 -0.695 0.288 0.487
H 1.687 1.428 0.430 -0.936 -0.140 -0.367
H 1.323 -0.520 -1.027 0.219 -0.221 0.089
H -1.108 -0.147 -1.722 0.335 0.140 -0.073
H -2.562 -1.757 -0.671 -0.184 0.012 -0.254
H -1.999 -2.315 1.705 -0.088 0.114 -0.013
H 0.438 -2.522 2.452 -0.158 0.431 -0.429
H 1.850 -0.840 1.440 0.199 0.285 0.001

CC#Cc1nccc(Oc2ccccc2)n1

Energy above the relaxed shape: 1.994 eV

26
positions, forces
C -0.238 4.520 -1.744 0.028 -0.007 -0.007
C -0.781 3.218 -1.382 -0.032 -0.052 0.010
C -1.239 2.140 -1.089 0.022 0.030 -0.013
C -1.787 0.859 -0.747 0.020 0.058 0.018
N -3.073 0.657 -1.021 -0.020 -0.081 0.007
C -3.551 -0.552 -0.688 -0.072 0.090 -0.011
C -2.783 -1.533 -0.101 0.070 0.032 0.135
C -1.448 -1.192 0.131 -0.943 0.275 -0.411
O -0.669 -2.129 0.706 -3.514 -1.039 -1.732
C 0.597 -1.917 0.637 2.456 3.739 11.918
C 1.570 -2.054 -0.152 1.594 -1.690 -5.904
C 2.924 -1.827 0.062 1.236 0.601 1.335
C 3.373 -1.385 1.303 0.283 -0.451 -1.547
C 2.465 -1.170 2.334 -1.982 -0.134 0.319
C 1.107 -1.392 2.128 0.331 -0.943 -3.275
N -0.939 -0.020 -0.180 0.030 -0.179 0.003
H 0.727 4.680 -1.268 -0.007 -0.002 -0.006
H -0.913 5.315 -1.433 -0.009 0.006 0.001
H -0.106 4.588 -2.823 -0.002 0.001 0.018
H -4.595 -0.728 -0.910 0.020 0.001 -0.005
H -3.171 -2.503 0.164 0.008 -0.005 -0.011
H 1.199 -2.394 -1.108 0.674 -0.193 -0.802
H 3.627 -1.997 -0.740 -0.081 -0.009 0.000
H 4.426 -1.211 1.464 0.036 -0.011 -0.033
H 2.810 -0.829 3.298 0.014 0.029 0.086
H 0.383 -1.229 2.913 -0.157 -0.063 -0.096

C[C@H](CCC(C)(C)C)OO

Energy above the relaxed shape: 0.559 eV

28
positions, forces
C 0.803 3.277 0.366 0.121 1.028 -4.808
C 0.956 1.948 -0.358 0.369 -0.598 0.789
C 0.071 0.864 0.279 0.187 0.203 -1.856
C 0.181 -0.460 -0.510 -1.872 0.337 0.641
C -0.781 -1.568 0.004 -0.957 0.665 -0.547
C -2.287 -1.117 -0.155 1.404 -1.342 0.844
C -0.548 -2.797 -0.854 -1.140 -0.695 -0.771
C -0.511 -1.939 1.435 0.347 1.580 1.137
O 2.319 1.425 -0.168 -0.792 0.901 -0.754
O 3.141 2.283 -1.038 1.284 0.626 1.742
H -0.213 3.641 0.200 0.120 0.090 0.135
H 1.525 4.025 -0.087 -0.894 -0.761 0.608
H 0.993 3.163 1.341 0.658 -0.376 3.757
H 0.765 2.033 -1.440 0.158 -0.030 0.358
H -0.959 1.240 0.286 0.176 -0.136 -0.088
H 0.376 0.769 1.288 0.324 -0.294 1.086
H -0.082 -0.262 -1.557 0.074 0.019 0.080
H 1.169 -0.844 -0.499 1.046 -0.193 0.106
H -2.439 -0.816 -1.165 -0.479 -0.049 -0.840
H -2.918 -1.960 0.175 0.065 0.286 -0.565
H -2.545 -0.299 0.479 0.031 0.666 0.509
H -0.745 -2.555 -1.930 0.108 -0.312 0.789
H 0.480 -3.130 -0.776 0.217 -0.131 0.037
H -1.227 -3.656 -0.551 0.771 0.993 -0.369
H -1.155 -2.728 1.775 -0.168 -0.607 0.038
H 0.542 -2.202 1.557 -0.100 -0.226 0.114
H -0.707 -1.081 2.139 0.203 -0.673 -0.697
H 3.731 2.729 -0.342 -1.262 -0.971 -1.473

S[C@H]1N[C@@H]1c1ccccc1

Energy above the relaxed shape: 0.258 eV

19
positions, forces
S -3.728 0.530 -1.464 0.081 0.246 -0.109
C -2.345 0.236 -0.377 -0.295 0.738 -0.759
N -2.233 -1.172 -0.108 0.957 -1.095 4.591
C -1.153 -0.524 -0.813 0.382 0.342 -1.079
C 0.174 -0.248 -0.195 -0.084 -0.187 0.126
C 0.700 1.042 -0.173 -0.001 0.051 -0.011
C 1.948 1.287 0.392 -0.032 -0.022 -0.022
C 2.680 0.241 0.941 -0.010 -0.027 0.016
C 2.163 -1.050 0.922 0.025 0.009 0.009
C 0.917 -1.293 0.355 -0.014 -0.014 0.010
H -3.261 1.673 -1.982 -0.068 0.025 -0.033
H -2.206 0.966 0.409 -0.046 -0.154 0.138
H -1.900 -1.234 0.955 -1.081 -0.181 -2.770
H -1.146 -0.868 -1.841 0.167 0.260 -0.108
H 0.129 1.857 -0.599 0.001 -0.008 0.007
H 2.343 2.292 0.407 0.003 0.011 -0.002
H 3.647 0.430 1.385 0.004 0.002 -0.004
H 2.728 -1.867 1.349 0.002 0.001 -0.003
H 0.513 -2.297 0.339 0.008 0.002 0.003

C=C(/C=C\OC)COC

Energy above the relaxed shape: 1.490 eV

21
positions, forces
C -1.577 -0.264 2.167 -0.273 0.830 0.692
C -0.982 -0.249 0.975 1.798 0.135 1.586
C -1.245 -1.294 0.077 -2.282 -1.332 -0.790
C -0.821 -1.462 -1.165 0.235 -0.885 -1.401
O 0.176 -0.715 -1.701 0.338 0.599 -0.819
C 0.617 -1.163 -2.949 0.930 -4.680 -0.490
C 0.205 0.669 0.707 -3.594 -0.187 -0.381
O 0.392 1.478 1.775 0.081 1.050 1.878
C 1.419 2.345 1.496 -1.158 4.774 2.662
H -2.357 -0.915 2.484 -0.455 -0.767 -0.431
H -1.362 0.457 2.919 0.435 0.560 0.201
H -2.095 -1.939 0.363 0.621 0.237 -0.228
H -1.225 -2.218 -1.866 0.209 0.350 0.748
H 1.311 -0.556 -3.459 0.937 1.259 0.366
H -0.139 -1.350 -3.732 -0.436 0.119 0.807
H 1.201 -2.299 -2.848 -1.533 3.027 -0.107
H 1.057 0.101 0.529 1.555 -1.000 -0.921
H -0.154 1.278 -0.118 0.726 0.043 -0.777
H 2.302 1.897 1.314 3.048 -1.927 -0.546
H 1.238 3.019 0.654 -0.438 -0.151 -0.206
H 1.625 3.117 2.409 -0.744 -2.054 -1.842

COC[C@H](O)CN

Energy above the relaxed shape: 1.530 eV

18
positions, forces
C 1.075 1.676 -1.474 -1.718 4.240 -0.622
O 0.355 0.701 -0.843 1.255 -1.058 1.074
C 0.905 0.529 0.484 -2.008 -1.031 -0.661
C 0.260 -0.760 1.054 3.254 3.174 4.424
O 0.847 -1.855 0.513 4.321 0.690 4.153
C -1.199 -0.761 1.000 -2.569 -1.763 -1.954
N -1.563 -1.281 -0.385 -2.691 -0.724 0.274
H 2.177 1.625 -1.571 -0.620 -0.549 0.246
H 0.785 2.744 -0.974 1.113 -2.026 -0.671
H 0.561 1.813 -2.435 0.759 -0.227 -0.192
H 1.984 0.389 0.418 -0.037 0.266 0.229
H 0.545 1.398 1.041 0.601 0.056 0.334
H 0.623 -0.653 2.248 -1.028 -0.550 -2.720
H 0.276 -2.097 -0.096 -4.220 -2.419 -5.018
H -1.719 0.151 1.175 0.252 1.136 0.344
H -1.662 -1.481 1.678 0.421 -0.084 0.085
H -2.623 -1.577 -0.437 2.890 0.858 0.319
H -1.430 -0.570 -1.100 0.025 0.013 0.358